**Bonds broken and formed, calculated (gas phase, 298.15 K, bond dissociation enthalpies in kJ/mol, ±3 kJ/mol)**

CC(=O)NCC(=O)OC(=O)CC(N)=O + water (O) → acetic acid (CC(=O)O) + NCC(=O)OC(=O)CC(N)=O
Broken: C-N in CC(=O)NCC(=O)OC(=O)CC(N)=O 409, O-H in water (O) 496
Formed: C-O in acetic acid (CC(=O)O) 457, N-H in NCC(=O)OC(=O)CC(N)=O 424
ΔH = 905 - 881 = 24 kJ/mol